Computed length of the B-C bond by substituent (isolated molecules):

substituent,molecule,length of the B-C bond (Å)
H,CBC(=O)O,1.550
isopropyl,CC(C)CBC(=O)O,1.551
trimethylsilyl,C[Si](C)(C)CBC(=O)O,1.524
benzyl,O=C(O)BCCc1ccccc1,1.554
allyl,C=CCCBC(=O)O,1.554
formyl,O=CCBC(=O)O,1.557